## Geometry (calculated, gas phase, Å, at the energy minimum)

### CC(C)(C)c1c[nH]c(CO)n1, C8H14N2O

25
CC(C)(C)c1c[nH]c(CO)n1 C8H14N2O
C 0.876 -2.318 -0.865
C -0.215 -1.281 -0.622
C -1.303 -1.880 0.273
C -0.834 -0.860 -1.956
C 0.364 -0.073 0.055
C 1.642 0.160 0.479
N 1.630 1.425 1.036
C 0.366 1.898 0.928
C -0.106 3.236 1.402
O -1.476 3.386 1.132
N -0.423 1.030 0.346
H 0.454 -3.192 -1.363
H 1.666 -1.917 -1.501
H 1.321 -2.649 0.074
H -2.073 -1.139 0.484
H -1.768 -2.735 -0.221
H -0.882 -2.216 1.221
H -1.283 -1.723 -2.450
H -0.077 -0.439 -2.619
H -1.605 -0.108 -1.798
H 2.536 -0.434 0.440
H 2.412 1.902 1.445
H 0.071 3.332 2.478
H 0.459 4.028 0.902
H -1.752 2.567 0.699

Rotational constants (GHz): 2.072, 0.693, 0.587

### CC(C)(C)c1c[nH]c2cc(F)ccc12, C12H14FN

28
CC(C)(C)c1c[nH]c2cc(F)ccc12 C12H14FN
C 0.136 -2.263 -0.828
C -0.846 -1.460 0.032
C -1.366 -2.365 1.147
C -2.036 -1.015 -0.826
C -0.150 -0.255 0.611
C 0.021 0.029 1.937
N 0.712 1.215 2.088
C 1.001 1.723 0.852
C 1.679 2.896 0.514
C 1.817 3.142 -0.832
F 2.463 4.260 -1.218
C 1.322 2.296 -1.826
C 0.652 1.140 -1.468
C 0.477 0.830 -0.110
H -0.362 -3.137 -1.253
H 0.978 -2.606 -0.227
H 0.531 -1.667 -1.649
H -1.867 -3.231 0.715
H -2.084 -1.840 1.777
H -0.550 -2.725 1.774
H -2.759 -0.468 -0.221
H -1.722 -0.364 -1.641
H -2.534 -1.884 -1.258
H -0.295 -0.523 2.805
H 0.956 1.636 2.963
H 2.081 3.581 1.246
H 1.474 2.563 -2.862
H 0.272 0.490 -2.242

Rotational constants (GHz): 1.522, 0.429, 0.361

### CC(C)(C)/C=C/c1cccc(-c2ccco2)c1, C16H18O

35
CC(C)(C)/C=C/c1cccc(-c2ccco2)c1 C16H18O
C 2.496 -0.759 3.061
C 1.085 -1.282 2.772
C 1.166 -2.783 2.477
C 0.201 -1.054 3.992
C 0.565 -0.589 1.540
C -0.531 0.172 1.454
C -1.024 0.840 0.242
C -2.002 1.828 0.368
C -2.487 2.497 -0.751
C -2.006 2.186 -2.013
C -1.033 1.191 -2.163
C -0.534 0.857 -3.491
C -0.788 1.353 -4.735
C 0.023 0.607 -5.644
C 0.707 -0.285 -4.889
O 0.383 -0.149 -3.577
C -0.555 0.525 -1.037
H 2.476 0.307 3.289
H 3.150 -0.911 2.202
H 2.928 -1.286 3.913
H 1.587 -3.315 3.331
H 0.177 -3.192 2.268
H 1.803 -2.974 1.612
H -0.809 -1.427 3.824
H 0.616 -1.580 4.851
H 0.139 0.005 4.245
H 1.174 -0.741 0.653
H -1.124 0.349 2.345
H -2.381 2.075 1.352
H -3.243 3.261 -0.637
H -2.389 2.705 -2.881
H -1.464 2.154 -4.975
H 0.085 0.718 -6.712
H 1.427 -1.049 -5.117
H 0.181 -0.254 -1.169

Rotational constants (GHz): 0.815, 0.219, 0.179

### CC(C)(C)/C=C\c1cccc(-c2ccco2)c1, C16H18O

35
CC(C)(C)/C=C\c1cccc(-c2ccco2)c1 C16H18O
C 2.692 -1.073 -0.345
C 2.144 -1.118 1.085
C 3.275 -1.542 2.028
C 1.675 0.276 1.502
C 1.074 -2.185 1.173
C -0.262 -2.113 1.112
C -1.116 -0.933 0.850
C -2.031 -0.496 1.808
C -2.848 0.599 1.549
C -2.774 1.259 0.332
C -1.881 0.820 -0.649
C -1.810 1.501 -1.934
C -2.532 2.511 -2.496
C -1.977 2.736 -3.793
C -0.961 1.849 -3.924
O -0.843 1.089 -2.804
C -1.063 -0.279 -0.380
H 3.032 -2.059 -0.665
H 3.540 -0.387 -0.401
H 1.931 -0.731 -1.045
H 3.658 -2.528 1.759
H 2.926 -1.582 3.060
H 4.100 -0.831 1.973
H 0.970 0.705 0.796
H 1.200 0.251 2.483
H 2.539 0.940 1.559
H 1.478 -3.182 1.325
H -0.804 -3.042 1.260
H -2.091 -1.006 2.760
H -3.544 0.941 2.302
H -3.408 2.114 0.141
H -3.361 3.028 -2.046
H -2.292 3.458 -4.525
H -0.259 1.640 -4.708
H -0.378 -0.630 -1.139

Rotational constants (GHz): 0.753, 0.290, 0.231

### O=CCC(=O)/C=C\CC1CC1, C9H12O2

23
O=CCC(=O)/C=C\CC1CC1 C9H12O2
O 4.120 1.055 -1.306
C 3.391 0.132 -1.568
C 2.104 0.272 -2.347
C 0.943 0.066 -1.380
O 0.445 -1.035 -1.252
C 0.554 1.264 -0.607
C -0.596 1.427 0.066
C -1.722 0.455 0.213
C -1.782 -0.084 1.626
C -2.346 -1.456 1.856
C -0.868 -1.212 2.004
H 3.617 -0.889 -1.216
H 2.077 1.260 -2.802
H 2.049 -0.515 -3.096
H 1.266 2.081 -0.630
H -0.728 2.375 0.578
H -2.659 0.970 -0.015
H -1.607 -0.374 -0.481
H -1.983 0.651 2.394
H -2.676 -2.007 0.988
H -2.926 -1.624 2.751
H -0.452 -1.221 2.999
H -0.222 -1.593 1.226

Rotational constants (GHz): 2.375, 0.497, 0.481